## Computed tautomers (gas phase, 298.15 K, ±0.6 kcal/mol)

tautomer A: tautomer B; ΔH (A to B) (kcal/mol); ΔG (A to B) (kcal/mol)
COC(O)=CC(=CO)c1ccco1: COC(=O)CC(C=O)c1ccco1; -26.5; -27.3
COC(O)=CC(C=O)c1ccco1: COC(=O)CC(C=O)c1ccco1; -25.2; -25.7
COC(=O)CC(=CO)c1ccco1: COC(=O)CC(C=O)c1ccco1; -2.2; -3.3